**Electron affinities of radicals (calculated, isolated molecules, 298.15 K, machine-learned potential, ±0.02 eV)**

| radical | anion | electron affinity (eV) |
| --- | --- | --- |
| C=C(C=C[S])CC#N | C=C(C=C[S-])CC#N | 2.685 |
| C=C([CH]C#N)C=CS | C=C(C=CS)[CH-]C#N | 1.997 |
| C=C(C=C[S])CCl | C=C(C=C[S-])CCl | 2.487 |